## Vibrations, computed (isolated molecules, harmonic)

### CC(=O)C[C@@H]1C[C@@H]1/C=C/Br, C8H11BrO

Vibrational wavenumbers, cm⁻¹: 11, 29, 82, 98, 108, 142, 186, 260, 268, 343, 370, 445, 485, 527, 610, 751, 786, 797, 822, 845, 856, 902, 949, 968, 985, 1039, 1068, 1074, 1118, 1136, 1162, 1196, 1226, 1236, 1263, 1314, 1350, 1396, 1407, 1437, 1456, 1475, 1487, 1503, 1665, 1774, 3030, 3044, 3068, 3114, 3145, 3158, 3165, 3168, 3180, 3221, 3235
Zero-point energy: 107.1 kcal/mol
Entropy at 298.15 K (vibrations below 60 cm^-1 counted as 60): 454.0 J/(mol K)
Rotational constants (GHz): 1.297, 0.457, 0.373

### CC(=O)C[C@@H]1C[C@H]1/C=C/Br, C8H11BrO

Vibrational wavenumbers, cm⁻¹: 25, 41, 75, 93, 115, 139, 168, 236, 303, 328, 371, 433, 470, 505, 605, 759, 786, 803, 816, 834, 871, 933, 955, 970, 991, 1047, 1055, 1112, 1116, 1132, 1170, 1196, 1230, 1235, 1260, 1316, 1334, 1370, 1399, 1450, 1460, 1475, 1486, 1513, 1662, 1772, 3020, 3044, 3058, 3114, 3130, 3139, 3165, 3165, 3182, 3214, 3231
Zero-point energy: 107.0 kcal/mol
Entropy at 298.15 K (vibrations below 60 cm^-1 counted as 60): 457.0 J/(mol K)
Rotational constants (GHz): 1.721, 0.355, 0.303